Computed bond lengths and angles (gas phase, atoms numbered as in the SMILES, hydrogens last)

**CP(C)c1cccc(CCN)c1**

| bond | length (Å) |
| --- | --- |
| C1-P2 | 1.839 |
| P2-C3 | 1.839 |
| P2-C4 | 1.833 |
| C4:C5 | 1.394 |
| C5:C6 | 1.393 |
| C6:C7 | 1.387 |
| C7:C8 | 1.398 |
| C8-C9 | 1.504 |
| C9-C10 | 1.526 |
| C10-N11 | 1.460 |
| C8:C12 | 1.392 |
| C12:C4 | 1.399 |

| angle | value (degrees) |
| --- | --- |
| C1-P2-C3 | 99.0 |
| C1-P2-C4 | 100.4 |
| C3-P2-C4 | 100.3 |
| P2-C4-C5 | 118.2 |
| P2-C4-C12 | 123.2 |
| C5-C4-C12 | 118.6 |
| C4-C5-C6 | 120.5 |
| C5-C6-C7 | 120.0 |
| C6-C7-C8 | 120.7 |
| C7-C8-C9 | 120.5 |
| C7-C8-C12 | 118.5 |
| C9-C8-C12 | 120.9 |
| C8-C9-C10 | 111.7 |
| C9-C10-N11 | 110.1 |

**CC(C)c1cc2ccnnc2nc1CNC1CCCCC1**

| bond | length (Å) |
| --- | --- |
| C1-C2 | 1.531 |
| C2-C3 | 1.524 |
| C2-C4 | 1.511 |
| C4:C5 | 1.366 |
| C5:C6 | 1.416 |
| C6:C7 | 1.401 |
| C7:C8 | 1.370 |
| C8:N9 | 1.358 |
| N9:N10 | 1.303 |
| N10:C11 | 1.361 |
| C11:N12 | 1.361 |
| N12:C13 | 1.311 |
| C13-C14 | 1.505 |
| C14-N15 | 1.461 |
| N15-C16 | 1.462 |
| C16-C17 | 1.522 |
| C17-C18 | 1.525 |
| C18-C19 | 1.525 |
| C19-C20 | 1.524 |
| C20-C21 | 1.526 |
| C13:C4 | 1.441 |
| C21-C16 | 1.525 |
| C11:C6 | 1.407 |

| angle | value (degrees) |
| --- | --- |
| C1-C2-C3 | 110.1 |
| C1-C2-C4 | 110.0 |
| C3-C2-C4 | 113.0 |
| C2-C4-C5 | 122.5 |
| C2-C4-C13 | 120.2 |
| C5-C4-C13 | 117.2 |
| C4-C5-C6 | 119.9 |
| C5-C6-C7 | 125.2 |
| C5-C6-C11 | 118.3 |
| C7-C6-C11 | 116.5 |
| C6-C7-C8 | 117.2 |
| C7-C8-N9 | 123.6 |
| C8-N9-N10 | 120.2 |
| N9-N10-C11 | 119.6 |

**C#CCOC(=O)OCN(C)C**

| bond | length (Å) |
| --- | --- |
| C1#C2 | 1.204 |
| C2-C3 | 1.460 |
| C3-O4 | 1.432 |
| O4-C5 | 1.342 |
| C5=O6 | 1.204 |
| C5-O7 | 1.322 |
| O7-C8 | 1.475 |
| C8-N9 | 1.405 |
| N9-C10 | 1.454 |
| N9-C11 | 1.454 |

| angle | value (degrees) |
| --- | --- |
| C1-C2-C3 | 179.2 |
| C2-C3-O4 | 111.8 |
| C3-O4-C5 | 114.0 |
| O4-C5-O6 | 125.4 |
| O4-C5-O7 | 108.2 |
| O6-C5-O7 | 126.4 |
| C5-O7-C8 | 114.0 |
| O7-C8-N9 | 110.1 |
| C8-N9-C10 | 113.8 |
| C8-N9-C11 | 113.7 |
| C10-N9-C11 | 112.1 |

**C=Cc1nc(C#N)cc(SC)n1**

| bond | length (Å) |
| --- | --- |
| C1=C2 | 1.334 |
| C2-C3 | 1.467 |
| C3:N4 | 1.332 |
| N4:C5 | 1.343 |
| C5-C6 | 1.444 |
| C6#N7 | 1.157 |
| C5:C8 | 1.377 |
| C8:C9 | 1.405 |
| C9-S10 | 1.743 |
| S10-C11 | 1.796 |
| C9:N12 | 1.323 |
| N12:C3 | 1.347 |

| angle | value (degrees) |
| --- | --- |
| C1-C2-C3 | 123.5 |
| C2-C3-N4 | 116.0 |
| C2-C3-N12 | 118.0 |
| N4-C3-N12 | 126.0 |
| C3-N4-C5 | 115.5 |
| N4-C5-C6 | 116.6 |
| N4-C5-C8 | 123.7 |
| C6-C5-C8 | 119.7 |
| C5-C6-N7 | 178.0 |
| C5-C8-C9 | 115.7 |
| C8-C9-S10 | 118.0 |
| C8-C9-N12 | 121.9 |
| S10-C9-N12 | 120.1 |
| C9-S10-C11 | 100.9 |